**Geometry, computed (gas phase, Å, at the energy minimum)**

**N[C@H]1C[C@H](C[C@@H]2CCCC[C@H]3COCN[C@H]3N2)C[C@@H]1C(=O)O, C16H29N3O3**

Rotational constants (GHz): 0.482, 0.208, 0.168

51
C16H29N3O3
N 0.578 -2.800 -4.471
C 0.150 -1.764 -3.523
C -1.272 -2.083 -3.010
C -1.218 -1.961 -1.480
C -1.483 -0.512 -1.037
C -1.061 -0.136 0.388
C -1.782 -0.992 1.433
C -1.003 -1.217 2.723
C -0.627 0.035 3.512
C 0.558 0.858 2.967
C 0.180 2.221 2.378
C 1.303 3.245 2.534
O 2.391 2.984 1.661
C 1.951 3.060 0.337
N 0.971 2.012 0.078
C -0.241 2.211 0.905
N -1.320 1.300 0.603
C 0.197 -2.471 -1.194
C 1.056 -1.796 -2.277
C 1.508 -0.417 -1.845
O 1.358 0.598 -2.490
O 2.070 -0.423 -0.633
H -0.107 -2.884 -5.212
H 1.443 -2.521 -4.918
H 0.183 -0.763 -3.957
H -1.503 -3.114 -3.283
H -2.027 -1.436 -3.456
H -1.958 -2.616 -1.020
H -2.558 -0.322 -1.139
H -0.988 0.173 -1.731
H 0.010 -0.310 0.480
H -2.742 -0.517 1.650
H -2.000 -1.973 1.006
H -1.602 -1.863 3.368
H -0.090 -1.778 2.495
H -1.508 0.676 3.603
H -0.377 -0.284 4.525
H 1.134 0.278 2.244
H 1.245 1.050 3.793
H -0.675 2.606 2.940
H 0.918 4.252 2.327
H 1.706 3.229 3.544
H 1.523 4.061 0.158
H 2.811 2.914 -0.312
H 0.719 2.038 -0.907
H -0.646 3.213 0.699
H -1.859 1.664 -0.169
H 0.217 -3.548 -1.369
H 0.559 -2.287 -0.186
H 1.959 -2.378 -2.472
H 1.948 0.488 -0.261

**N[C@H]1C[C@H](C[C@@H]2CCCC[C@@H]3COCN[C@@H]3N2)C[C@H]1C(=O)O, C16H29N3O3**

Rotational constants (GHz): 0.440, 0.179, 0.140

51
C16H29N3O3
N 2.254 -2.448 -4.303
C 1.355 -2.422 -3.141
C 2.089 -2.085 -1.835
C 1.102 -1.240 -0.989
C 1.060 -1.652 0.480
C 0.481 -0.604 1.427
C 0.638 -1.044 2.884
C -0.194 -0.240 3.879
C -0.048 1.287 3.821
C -1.030 2.052 2.917
C -0.652 2.175 1.439
C -1.183 3.463 0.807
O -2.593 3.449 0.668
C -2.972 2.384 -0.191
N -2.582 1.090 0.297
C -1.148 1.021 0.550
N -0.915 -0.277 1.143
C -0.224 -1.345 -1.764
C 0.241 -1.367 -3.218
C 0.671 0.048 -3.629
O 0.078 1.023 -3.245
O 1.712 0.148 -4.455
H 3.132 -2.889 -4.063
H 1.850 -2.983 -5.060
H 0.854 -3.386 -3.018
H 2.388 -2.994 -1.310
H 2.997 -1.519 -2.053
H 1.424 -0.195 -1.037
H 0.493 -2.586 0.584
H 2.077 -1.875 0.815
H 1.069 0.307 1.289
H 1.698 -0.986 3.152
H 0.353 -2.097 2.968
H 0.086 -0.576 4.880
H -1.246 -0.493 3.746
H 0.980 1.558 3.555
H -0.197 1.665 4.834
H -1.113 3.067 3.312
H -2.024 1.612 3.020
H 0.439 2.238 1.365
H -0.725 3.603 -0.181
H -0.939 4.325 1.426
H -2.511 2.532 -1.173
H -4.053 2.433 -0.280
H -3.067 0.888 1.164
H -0.660 1.148 -0.431
H -1.350 -0.977 0.558
H -0.917 -0.531 -1.579
H -0.721 -2.290 -1.527
H -0.551 -1.660 -3.910
H 2.096 -0.755 -4.587

**N[C@H]1C[C@@H](CC[C@]23CCC[C@@H]2COCC3)CC[C@H]1COCCO, C19H35NO3**

Rotational constants (GHz): 0.366, 0.170, 0.150

58
C19H35NO3
N 1.636 -4.139 -0.316
C 0.873 -3.278 -1.222
C -0.070 -2.313 -0.502
C -0.843 -1.419 -1.468
C -1.846 -0.512 -0.750
C -1.247 0.341 0.370
C -2.125 1.530 0.808
C -2.106 2.620 -0.272
C -0.739 3.318 -0.100
C -0.295 3.038 1.359
C -1.482 2.297 1.973
C -1.223 1.385 3.160
O -2.209 0.356 3.245
C -3.483 0.795 2.803
C -3.512 1.077 1.289
C 0.132 -0.648 -2.354
C 1.060 -1.601 -3.103
C 1.828 -2.568 -2.195
C 3.049 -1.949 -1.537
O 2.697 -0.954 -0.588
C 3.832 -0.367 0.018
C 3.332 0.806 0.822
O 2.688 1.752 -0.011
H 2.060 -3.568 0.407
H 1.004 -4.767 0.165
H 0.258 -3.943 -1.836
H -0.769 -2.895 0.107
H 0.519 -1.695 0.178
H -1.424 -2.073 -2.133
H -2.636 -1.143 -0.336
H -2.324 0.128 -1.498
H -1.056 -0.298 1.231
H -0.278 0.733 0.048
H -2.254 2.237 -1.282
H -2.914 3.328 -0.073
H -0.005 2.921 -0.801
H -0.816 4.385 -0.302
H 0.605 2.423 1.373
H -0.063 3.955 1.900
H -2.220 3.051 2.271
H -0.265 0.873 3.056
H -1.205 1.953 4.096
H -3.776 1.690 3.363
H -4.178 0.000 3.067
H -3.849 0.195 0.747
H -4.244 1.866 1.099
H 0.724 0.034 -1.742
H -0.424 -0.039 -3.071
H 1.768 -1.040 -3.716
H 0.452 -2.194 -3.792
H 2.253 -3.353 -2.828
H 3.635 -2.732 -1.043
H 3.682 -1.499 -2.312
H 4.346 -1.092 0.660
H 4.530 -0.022 -0.753
H 4.167 1.316 1.300
H 2.651 0.448 1.602
H 2.100 1.245 -0.579

**N[C@H]1C[C@@H](Cl)[C@H](Cl)CN1, C5H10Cl2N2**

Rotational constants (GHz): 1.641, 0.848, 0.582

19
C5H10Cl2N2
N -0.013 -0.851 2.421
C 0.042 -0.062 1.208
C 1.103 -0.506 0.203
C 1.024 0.301 -1.084
Cl 2.228 -0.314 -2.251
C -0.380 0.237 -1.653
Cl -0.544 1.296 -3.078
C -1.375 0.687 -0.593
N -1.254 -0.181 0.565
H 0.833 -0.738 2.962
H -0.102 -1.831 2.183
H 0.254 0.976 1.509
H 0.939 -1.561 -0.025
H 2.099 -0.401 0.634
H 1.286 1.344 -0.906
H -0.605 -0.776 -1.980
H -1.178 1.745 -0.366
H -2.383 0.613 -0.996
H -1.973 0.022 1.247